Calculated geometry (isolated molecules, Å, at the energy minimum):

27
C8H17NO
C -1.128 -0.192 -0.314
H -0.802 -1.532 -2.002
H -3.134 -0.029 0.451
H -1.255 -2.342 -0.494
H 0.053 1.650 1.066
H 2.788 -0.999 0.832
H 1.255 -0.059 -1.625
C -1.425 -1.459 -1.111
N 0.234 -0.299 0.239
H -2.050 -0.992 1.468
C -1.296 1.027 -1.228
C 2.566 -0.248 0.074
H -2.305 1.047 -1.640
H -1.930 0.766 1.471
C 1.313 -0.637 -0.692
C 2.118 1.053 0.728
H 3.436 -0.138 -0.569
O 0.583 0.330 2.488
H 2.709 1.364 1.585
H -2.466 -1.455 -1.431
H -1.143 1.958 -0.682
H 0.511 -0.626 2.440
C -2.119 -0.103 0.842
H 2.125 1.855 -0.015
H 1.282 -1.694 -0.950
H -0.596 0.997 -2.064
C 0.676 0.757 1.133
SMILES: CC(C)(C)N1CCC[C@@H]1O

25
C11H10N2O2
H 1.369 -3.461 3.979
O 2.644 -1.415 2.942
C -2.641 0.485 -2.542
O 1.012 -2.705 2.079
C -0.762 1.088 -1.147
C 1.227 -0.513 1.304
N 1.861 0.687 1.323
C -0.778 2.366 -1.710
C -2.651 1.759 -3.099
C 1.233 1.488 0.418
C 1.459 -3.761 2.939
H -1.688 -0.838 -1.134
H -1.717 3.693 -3.104
H -0.057 3.107 -1.392
N 0.234 -0.529 0.444
H -3.381 2.019 -3.853
C -1.704 0.149 -1.573
C 1.706 -1.581 2.194
H 0.810 -4.601 2.722
H 1.546 2.500 0.239
H 2.495 -4.007 2.725
C -1.716 2.700 -2.678
H -3.364 -0.251 -2.864
H 2.645 0.903 1.914
C 0.221 0.720 -0.124
SMILES: COC(=O)c1nc(-c2ccccc2)c[nH]1